Computed bonds broken and formed (gas phase, 298.15 K, bond dissociation enthalpies in kJ/mol, from a machine-learned potential, ±3 kJ/mol):

NCc1nc([N+](=O)[O-])c[nH]1 + hydrogen fluoride, F → NCF + O=[N+]([O-])c1c[nH]cn1; broken C-C in NCc1nc([N+](=O)[O-])c[nH]1 444, F-H in hydrogen fluoride, F 570; formed C-F in NCF 475, C-H in O=[N+]([O-])c1c[nH]cn1 494; ΔH 1014 - 969 = 45 kJ/mol

CS(=O)(=O)CC(=O)C=CCc1ccccc1 + chlorine, ClCl → CS(=O)(=O)CC(=O)Cl + ClC=CCc1ccccc1; broken C-C in CS(=O)(=O)CC(=O)C=CCc1ccccc1 422, Cl-Cl in chlorine, ClCl 242; formed C-Cl in CS(=O)(=O)CC(=O)Cl 347, C-Cl in ClC=CCc1ccccc1 401; ΔH 664 - 748 = -84 kJ/mol

O=C(O)c1cccc(S(=O)(=O)c2nnno2)c1 + hydrogen chloride, Cl → O=C(O)c1cccc(S(=O)(=O)c2nnno2)c1Cl + hydrogen, [H][H]; broken C-H in O=C(O)c1cccc(S(=O)(=O)c2nnno2)c1 487, Cl-H in hydrogen chloride, Cl 431; formed C-Cl in O=C(O)c1cccc(S(=O)(=O)c2nnno2)c1Cl 380, H-H in hydrogen, [H][H] 435; ΔH 918 - 815 = 103 kJ/mol

CC(C)c1cc([N+](=O)[O-])ccn1 + water, O → 2-propanol, CC(C)O + O=[N+]([O-])c1ccncc1; broken C-C in CC(C)c1cc([N+](=O)[O-])ccn1 417, O-H in water, O 496; formed C-O in 2-propanol, CC(C)O 399, C-H in O=[N+]([O-])c1ccncc1 454; ΔH 913 - 853 = 60 kJ/mol